## Isomers (calculated, isolated molecules, 298.15 K)

### C6H11ClF3NO (±2 kJ/mol)

isomer: relative enthalpy (kJ/mol)
CN(C)[C@H](Cl)CCOC(F)(F)F: 0.0
CN(C)CC[C@H](Cl)OC(F)(F)F: 25.2

### C15H16N2O3 (±1.3 kJ/mol)

C#CO/N=C/[C@H]1CCCC[C@@H]1C(=O)Oc1cccnc1: 0.0
C#CO/N=C/[C@H]1CCCC[C@H]1C(=O)Oc1cccnc1: 4.9
C#CO/N=C\[C@H]1CCCC[C@@H]1C(=O)Oc1cccnc1: 6.8
C#CO/N=C\[C@H]1CCCC[C@H]1C(=O)Oc1cccnc1: 8.5

### C6H5F3O (±0.8 kJ/mol)

C#C/C(C)=C/OC(F)(F)F: 0.0
C#C/C(C)=C\OC(F)(F)F: 2.8